**Enthalpies of homolysis of O=C(CB(O)O)NO, computed (isolated molecules, 298.15 K, some bonds left out, ±0.02 eV)**

bond	radicals formed	enthalpy of homolysis (eV)
B-O	O=C(C[B]O)NO + [OH]	6.655
O-H	[O]B(O)CC(=O)NO + [H]	4.956
C-B	[CH2]C(=O)NO + O[B]O	4.464
C-H	O=C([CH]B(O)O)NO + [H]	4.071
N-H	O=C(CB(O)O)[N]O + [H]	3.642
C-N	O=[C]CB(O)O + [NH]O	3.379
O-H	[O]NC(=O)CB(O)O + [H]	3.329
N-O	[NH]C(=O)CB(O)O + [OH]	2.998